# Bond strengths, computed (isolated molecules, 298.15 K, ±0.5 kcal/mol)

## Sc1ccnc(-c2ccccc2)n1

bond,radicals formed,bond dissociation enthalpy (kcal/mol)
C-S,[SH] + [c]1ccnc(-c2ccccc2)n1,84.7
C-C,Sc1ccn[c]n1 + [c]1ccccc1,117.7
S-H,[S]c1ccnc(-c2ccccc2)n1 + [H],89.0
C-H,Sc1[c]cnc(-c2ccccc2)n1 + [H],115.2
C-H,Sc1c[c]nc(-c2ccccc2)n1 + [H],106.7
C-H,Sc1ccnc(-c2[c]cccc2)n1 + [H],113.7
C-H,Sc1ccnc(-c2c[c]ccc2)n1 + [H],112.7
C-H,Sc1ccnc(-c2cc[c]cc2)n1 + [H],112.8

## Cc1ccc(CCP(C)C)cc1

bond,radicals formed,bond dissociation enthalpy (kcal/mol)
C-C,[CH3] + CP(C)CCc1cc[c]cc1,103.3
C-C,Cc1cc[c]cc1 + [CH2]CP(C)C,101.9
C-C,[CH2]c1ccc(C)cc1 + [CH2]P(C)C,72.3
C-P,[CH2]Cc1ccc(C)cc1 + C[P]C,73.6
C-P,C[P]CCc1ccc(C)cc1 + [CH3],74.8
C-H,[CH2]c1ccc(CCP(C)C)cc1 + [H],89.3
C-H,Cc1[c]cc(CCP(C)C)cc1 + [H],112.4
C-H,Cc1c[c]c(CCP(C)C)cc1 + [H],112.3
C-H,Cc1ccc([CH]CP(C)C)cc1 + [H],86.5
C-H,Cc1ccc(C[CH]P(C)C)cc1 + [H],95.8
C-H,[CH2]P(C)CCc1ccc(C)cc1 + [H],97.0

## C=Cc1cc(Cl)cc(C2CC2)c1

bond,radicals formed,bond dissociation enthalpy (kcal/mol)
C-C,[CH]=C + Clc1c[c]cc(C2CC2)c1,116.0
C-Cl,C=Cc1c[c]cc(C2CC2)c1 + [Cl],97.0
C-C,C=Cc1c[c]cc(Cl)c1 + [CH]1CC1,113.1
C-H,[CH]=Cc1cc(Cl)cc(C2CC2)c1 + [H],111.0
C-H,C=[C]c1cc(Cl)cc(C2CC2)c1 + [H],103.4
C-H,C=Cc1[c]c(Cl)cc(C2CC2)c1 + [H],114.3
C-H,C=Cc1cc(Cl)[c]c(C2CC2)c1 + [H],114.2
C-H,C=Cc1cc(Cl)cc([C]2CC2)c1 + [H],97.7
C-H,C=Cc1cc(Cl)cc(C2[CH]C2)c1 + [H],108.4
C-H,C=Cc1[c]c(C2CC2)cc(Cl)c1 + [H],113.1